Geometry, calculated (gas phase, Å, at the energy minimum)

CN(C)[C@@H]1NC(=O)[C@H]1OC(F)(F)F, C6H9F3N2O2:

Rotational constants (GHz): 1.018, 0.651, 0.464

22
CN(C)[C@@H]1NC(=O)[C@H]1OC(F)(F)F C6H9F3N2O2
H 1.590 0.537 -0.201
N 0.749 -1.152 0.618
H 1.403 0.980 2.497
O -0.446 1.995 -0.988
H 0.154 -1.801 -1.326
F -0.680 2.450 -3.081
N 0.764 1.003 1.719
H -0.215 -2.707 1.602
C -0.764 1.487 -2.187
C -0.417 -1.680 1.306
O -0.803 2.745 2.006
H 1.882 -1.467 -1.111
F 0.062 0.497 -2.554
C 0.994 -1.866 -0.624
F -2.000 0.980 -2.219
H -1.317 -1.683 0.676
H 1.168 -2.916 -0.397
C 0.763 0.270 0.458
C -0.529 1.092 0.102
H -1.448 0.511 0.065
C -0.292 1.823 1.437
H -0.617 -1.099 2.203

CN(C)[C@@H]1NC(=O)[C@@H]1c1ccc(Cl)cc1, C11H13ClN2O:

Rotational constants (GHz): 0.988, 0.306, 0.257

28
CN(C)[C@@H]1NC(=O)[C@@H]1c1ccc(Cl)cc1 C11H13ClN2O
H -0.131 1.087 -0.927
H 2.578 -1.402 -3.071
C 1.768 -1.509 -2.366
C -0.332 -1.809 -0.565
H 2.714 -0.355 -0.824
N -1.331 0.884 0.787
C 0.788 -1.061 -0.199
C -2.383 1.608 1.482
N 0.822 1.530 1.872
H -0.596 2.627 -0.187
C 1.838 -0.923 -1.106
C -0.932 1.608 -0.411
H -1.788 1.664 -1.082
C -0.258 0.538 1.666
H -1.281 -2.970 -2.110
C 0.640 -2.237 -2.712
H -1.155 -1.914 0.127
C 0.861 -0.435 1.159
O 3.018 0.902 1.300
Cl 0.544 -2.968 -4.280
H 0.868 2.408 2.363
H -2.063 2.607 1.814
H 1.036 -1.204 1.914
H -3.231 1.737 0.812
H -2.715 1.042 2.350
H -0.698 0.207 2.606
C 1.832 0.732 1.412
C -0.414 -2.396 -1.821

COC(=O)[C@@H]1C(=O)N[C@@H]1B(O)O, C5H8BNO5:

Rotational constants (GHz): 1.159, 0.829, 0.565

20
COC(=O)[C@@H]1C(=O)N[C@@H]1B(O)O C5H8BNO5
H -0.393 -0.726 3.163
H -0.078 3.160 -2.764
H -2.055 0.397 -0.009
B 0.450 -2.028 0.352
C -0.726 -1.148 0.958
N -0.391 -0.414 2.205
H 0.725 1.589 -3.047
C -0.045 0.704 -0.706
H -1.645 -1.730 1.054
C -1.032 0.231 0.315
H 1.780 -1.486 1.645
O 1.658 -2.149 0.963
H 1.324 2.668 -1.774
C 0.439 2.328 -2.304
O 1.044 0.209 -0.868
O -0.853 1.900 2.233
O -0.499 1.760 -1.378
H 0.911 -3.286 -1.041
C -0.763 0.816 1.731
O 0.149 -2.794 -0.729